Distorted molecules: calculated positions (Å), displacements from the relaxed shape (Å), forces (eV/Å, ±0.009) and work on the way back, half of force times distance (eV); atoms in the order of the SMILES, hydrogens last

**C=CC[C@H]1C(=O)NC(=O)[C@@H]1OC(C)=O**

atom x y z dx dy dz Fx Fy Fz work
C1 -2.493 -0.146 2.414 0.013 0.004 -0.006 -2.473 -1.208 -0.025 0.018
C2 -1.386 0.512 2.349 -0.016 -0.031 0.000 3.063 2.290 -0.477 0.060
C3 -0.944 1.411 1.177 0.021 0.035 0.004 -1.472 -1.695 -0.016 0.045
C4 0.248 0.812 0.434 0.002 0.010 0.002 0.361 -0.193 -0.244 0.001
C5 1.469 0.649 1.319 0.012 0.000 -0.021 0.310 1.770 2.021 0.019
O6 1.858 1.473 2.153 -0.013 0.020 0.017 -0.407 -1.406 -1.446 0.024
N7 2.016 -0.592 1.107 0.004 0.003 0.005 0.752 -0.264 0.280 -0.002
C8 1.339 -1.333 0.169 -0.009 0.013 0.017 1.028 -1.671 -0.627 0.021
O9 1.701 -2.406 -0.283 0.007 0.004 0.003 -0.414 1.029 0.503 -0.001
C10 0.076 -0.603 -0.141 0.022 -0.009 0.017 -0.981 0.836 -0.670 0.020
O11 -0.287 -0.650 -1.520 0.016 -0.002 0.012 -0.178 0.033 -0.306 0.003
C12 0.674 -0.257 -2.419 0.004 0.019 -0.020 -1.143 -1.250 1.577 0.030
C13 0.252 -0.463 -3.794 0.034 -0.022 0.020 -3.753 0.494 0.217 0.067
O14 1.731 0.109 -2.036 -0.010 -0.024 0.000 1.724 0.912 0.247 0.020
H15 -3.238 -0.122 1.618 -0.012 0.009 0.007 0.213 0.039 0.106 0.001
H16 -2.761 -0.713 3.291 -0.008 0.027 0.001 0.035 -0.161 0.063 0.002
H17 -0.662 0.502 3.169 0.011 -0.009 -0.011 -0.278 -0.168 -0.073 0.000
H18 -0.663 2.385 1.538 0.038 0.005 0.031 -0.051 0.401 0.087 -0.001
H19 -1.836 1.457 0.491 -0.041 -0.006 0.020 1.008 0.305 0.428 0.017
H20 0.558 1.490 -0.363 0.007 0.003 -0.004 -0.037 -0.067 -0.034 0.000
H21 2.891 -0.926 1.524 0.010 -0.036 0.006 -0.651 0.392 -0.258 0.011
H22 -0.747 -1.107 0.365 0.006 0.009 0.009 0.021 -0.082 0.047 0.000
H23 -0.034 -1.487 -3.982 -0.009 -0.001 0.011 0.146 -0.267 0.061 0.000
H24 0.973 -0.126 -4.429 -0.034 -0.007 0.053 1.974 0.691 -1.749 0.082
H25 -0.698 0.145 -3.985 -0.015 0.001 -0.003 1.205 -0.761 0.286 0.010

Sum of the work: 0.448 eV. Energy above the relaxed shape: 0.448 eV

**C=C(/C=C\[C@H]1CO1)C(F)(F)F**

atom x y z dx dy dz Fx Fy Fz work
C1 0.477 0.812 1.495 0.067 -0.041 -0.018 -1.618 5.292 2.542 0.186
C2 0.606 -0.391 1.117 -0.037 0.010 -0.002 1.376 -4.664 -0.435 0.048
C3 0.794 -0.875 -0.231 -0.001 -0.034 0.042 -1.582 1.512 -1.818 0.063
C4 0.083 -0.366 -1.279 0.011 0.038 0.034 0.508 -1.230 0.720 0.008
C5 -1.073 0.519 -1.215 -0.014 -0.019 0.044 0.657 1.357 -4.476 0.116
C6 -1.212 1.635 -2.278 -0.027 0.029 -0.019 -1.697 -2.309 2.836 0.038
O7 -1.982 0.410 -2.372 -0.002 -0.019 -0.019 0.727 0.733 0.905 0.016
C8 0.865 -1.474 2.139 0.042 0.013 -0.005 -7.133 1.180 0.387 0.143
F9 1.931 -2.015 2.054 -0.108 0.028 0.013 7.787 -2.807 -0.966 0.466
F10 0.697 -1.066 3.378 0.004 -0.017 -0.019 -0.256 0.887 1.286 0.020
F11 -0.029 -2.536 2.011 0.039 -0.065 0.040 -0.495 0.833 -0.399 0.045
H12 0.333 1.645 0.788 -0.010 -0.005 -0.001 0.354 -0.541 0.381 0.001
H13 0.339 1.070 2.593 0.028 -0.032 0.035 0.355 -0.365 -1.614 0.017
H14 1.515 -1.623 -0.438 -0.037 -0.030 0.017 0.584 -0.550 0.016 0.002
H15 0.271 -0.768 -2.267 -0.019 0.021 0.035 0.078 0.102 -0.051 0.001
H16 -1.548 0.743 -0.349 -0.014 0.056 -0.051 -1.326 0.243 2.580 0.050
H17 -0.470 1.696 -2.972 -0.049 -0.007 0.048 1.870 0.320 -1.821 0.091
H18 -1.745 2.530 -1.997 -0.020 0.021 0.006 -0.187 0.007 -0.074 -0.002

Sum of the work: 1.309 eV. Energy above the relaxed shape: 1.230 eV

**CSC/C=C/COO**

atom x y z dx dy dz Fx Fy Fz work
C1 -2.416 -0.232 -0.218 -0.013 0.021 -0.015 -0.216 -0.610 0.430 0.008
S2 -2.199 0.160 1.543 0.080 -0.025 0.004 -2.607 1.497 -0.508 0.124
C3 -0.660 -0.510 1.810 -0.010 0.017 -0.095 1.506 -0.792 2.360 0.126
C4 0.443 0.164 1.088 0.019 0.019 -0.033 -4.275 1.397 5.024 0.110
C5 1.090 -0.428 0.223 -0.026 0.020 0.073 4.341 -3.830 -5.664 0.301
C6 2.135 0.217 -0.601 0.000 -0.044 0.075 0.250 2.227 -1.755 0.115
O7 1.772 0.145 -2.022 -0.054 -0.075 0.044 -0.240 0.365 0.228 0.002
O8 0.566 0.971 -2.209 -0.021 0.006 0.020 0.422 0.565 -0.507 0.008
H9 -2.452 -1.344 -0.248 -0.016 -0.010 0.078 0.013 0.780 -0.490 0.023
H10 -3.364 0.204 -0.577 -0.030 0.029 -0.011 0.463 -0.274 0.315 0.013
H11 -1.583 0.179 -0.784 -0.011 0.019 -0.014 -0.045 -0.171 -0.119 0.001
H12 -0.701 -1.570 1.688 -0.031 0.029 -0.020 0.263 -0.880 -0.725 0.010
H13 -0.511 -0.467 2.925 0.006 -0.091 -0.052 -0.038 0.429 -0.837 -0.002
H14 0.557 1.154 1.383 -0.030 -0.043 0.053 0.546 1.703 0.179 0.040
H15 0.852 -1.455 -0.094 -0.083 0.035 -0.002 0.119 0.395 0.367 -0.002
H16 2.212 1.340 -0.380 -0.041 0.044 -0.031 0.097 -1.594 0.057 0.038
H17 3.148 -0.216 -0.701 0.044 0.024 -0.062 -0.566 -0.090 0.706 0.035
H18 0.864 1.657 -2.866 -0.033 -0.004 -0.049 -0.037 -1.118 0.938 0.020

Sum of the work: 0.971 eV. Energy above the relaxed shape: 0.931 eV

**COc1ccc(/N=C\C=C\S)cc1**

atom x y z dx dy dz Fx Fy Fz work
C1 -1.322 2.936 2.932 -0.025 -0.022 0.034 0.800 -0.781 -1.676 0.030
O2 -1.131 2.724 1.468 0.005 -0.121 -0.030 -0.907 5.531 1.773 0.363
C3 -1.083 1.575 0.921 -0.054 -0.010 -0.072 0.682 -3.638 -1.486 -0.053
C4 -1.149 0.450 1.691 -0.105 0.027 -0.068 1.587 -4.244 3.676 0.266
C5 -0.929 -0.900 1.242 0.011 -0.081 0.107 -1.650 29.601 -20.905 2.326
C6 -0.806 -0.921 -0.306 -0.016 -0.005 -0.063 -0.317 -0.585 3.253 0.098
N7 -0.685 -2.229 -0.912 0.050 -0.036 -0.067 -13.776 5.753 9.387 0.762
C8 0.150 -2.529 -1.582 -0.138 -0.011 -0.041 15.659 -4.177 -8.589 0.881
C9 1.540 -1.833 -1.630 0.025 -0.074 0.110 -1.381 1.820 0.481 0.058
C10 2.511 -2.319 -2.404 0.024 -0.073 0.124 -0.027 -0.084 -1.369 0.082
S11 3.965 -1.457 -2.854 -0.070 0.071 0.011 0.822 -2.396 -1.414 0.122
C12 -0.860 0.286 -1.110 -0.072 0.029 -0.105 0.455 -3.495 3.680 0.260
C13 -0.868 1.466 -0.507 0.041 -0.028 -0.113 -1.830 4.042 3.529 0.293
H14 -0.416 2.508 3.299 0.019 -0.045 -0.131 0.421 -0.314 1.000 0.054
H15 -2.182 2.360 3.274 0.020 -0.088 0.041 -0.010 0.401 -0.003 0.018
H16 -1.308 4.011 3.202 0.076 -0.009 0.098 -0.436 -0.718 -0.860 0.055
H17 -1.022 0.435 2.854 0.122 -0.028 0.021 -0.800 0.806 -2.146 0.083
H18 -0.894 -1.575 1.599 0.080 0.150 -0.124 1.276 -26.578 14.955 2.870
H19 0.305 -3.493 -2.081 0.051 0.003 -0.061 -0.859 -0.242 -0.135 0.018
H20 1.627 -0.797 -1.075 -0.008 0.019 0.149 0.041 -2.291 -1.121 0.105
H21 2.393 -3.211 -3.089 0.043 -0.020 -0.049 -0.085 0.878 1.174 0.039
H22 3.827 -0.420 -2.156 -0.042 0.019 -0.052 -0.495 2.080 1.536 0.010
H23 -0.751 0.212 -2.098 -0.044 0.021 -0.017 0.246 -0.440 -3.820 -0.022
H24 -1.019 2.497 -0.879 -0.101 0.092 0.097 0.580 -0.930 -0.922 0.117

Sum of the work: 8.837 eV. Energy above the relaxed shape: 7.423 eV

**C#C/C=C/N(C)CCl**

atom x y z dx dy dz Fx Fy Fz work
C1 -2.531 0.681 -2.887 0.022 -0.019 -0.003 -1.987 0.451 -1.441 0.024
C2 -1.571 0.575 -2.171 0.022 0.029 -0.004 -0.599 -0.037 -0.350 0.006
C3 -0.468 0.392 -1.361 -0.022 0.032 -0.014 1.404 -0.501 3.190 0.046
C4 -0.571 0.272 0.025 -0.019 0.016 0.035 0.542 0.268 -2.163 0.041
N5 0.506 0.171 0.911 0.005 0.022 0.032 -0.857 0.173 -0.849 0.014
C6 1.805 -0.007 0.347 -0.027 0.024 0.008 0.769 -1.400 -0.715 0.030
C7 0.250 -0.453 2.119 0.015 0.015 0.006 -0.935 -0.573 0.285 0.010
Cl8 0.162 -2.319 2.027 -0.010 -0.018 0.002 0.187 0.350 -0.008 0.004
H9 -3.420 0.842 -3.531 -0.019 0.008 -0.023 1.368 -0.282 0.965 0.025
H10 0.515 0.303 -1.803 0.000 -0.007 0.036 -0.088 0.108 -0.157 0.003
H11 -1.550 0.286 0.467 -0.022 0.004 0.010 -0.162 0.035 0.286 -0.003
H12 2.556 -0.075 1.117 0.012 -0.022 -0.042 0.074 0.210 0.460 0.012
H13 2.064 0.806 -0.311 -0.013 0.000 0.002 -0.037 0.276 -0.212 0.000
H14 1.908 -0.981 -0.216 -0.008 -0.019 0.011 -0.338 0.884 0.314 0.005
H15 0.989 -0.224 2.846 -0.029 0.031 0.014 0.700 -0.077 0.476 0.008
H16 -0.731 -0.201 2.501 0.006 -0.029 0.010 -0.042 0.115 -0.081 0.002

Sum of the work: 0.228 eV. Energy above the relaxed shape: 0.232 eV